**Bond dissociation enthalpies, calculated (gas phase, 298.15 K, machine-learned potential, ±0.4 kcal/mol)**

O=CCC(O)CS

bond: radicals formed; bond dissociation enthalpy (kcal/mol)
C-S: [CH2]C(O)CC=O + [SH]; 76.1
C-C: [CH2]C=O + O[CH]CS; 79.7
C-C: O=CC[CH]O + [CH2]S; 81.0
C-C: [CH]=O + [CH2]C(O)CS; 84.9
S-H: O=CCC(O)C[S] + [H]; 87.1
C-H: O=[C]CC(O)CS + [H]; 90.2
C-H: O=CC[C](O)CS + [H]; 91.8
C-H: O=C[CH]C(O)CS + [H]; 92.3
C-H: O=CCC(O)[CH]S + [H]; 96.2
C-O: O=CC[CH]CS + [OH]; 96.4
O-H: [O]C(CS)CC=O + [H]; 107.7

CCCC1CO1

C-C: [CH2]C + [CH2]C1CO1; 86.7
C-C: [CH3] + [CH2]CC1CO1; 89.8
C-C: [CH2]CC + [CH]1CO1; 96.1
C-H: CC[CH]C1CO1 + [H]; 97.4
C-H: C[CH]CC1CO1 + [H]; 99.1
C-H: [CH2]CCC1CO1 + [H]; 101.5
C-H: CCC[C]1CO1 + [H]; 102.5
C-H: CCCC1[CH]O1 + [H]; 103.6

CC(=O)CC(C)CF

C-C: [CH2]C(C)=O + C[CH]CF; 84.0
C-C: C[C]=O + [CH2]C(C)CF; 84.5
C-C: [CH3] + CC(CF)C[C]=O; 85.0
C-C: CC(=O)C[CH]CF + [CH3]; 90.2
C-C: C[CH]CC(C)=O + [CH2]F; 91.4
C-H: CC(=O)[CH]C(C)CF + [H]; 92.9
C-H: [CH2]C(=O)CC(C)CF + [H]; 96.5
C-H: C[C](CF)CC(C)=O + [H]; 97.7
C-H: CC(=O)CC(C)[CH]F + [H]; 100.4
C-H: [CH2]C(CF)CC(C)=O + [H]; 102.3
C-F: [CH2]C(C)CC(C)=O + [F]; 113.9

C#CCNCC(C)C

C-N: C#C[CH2] + CC(C)C[NH]; 70.3
C-H: C#C[CH]NCC(C)C + [H]; 81.4
C-C: C#CCN[CH2] + C[CH]C; 81.7
C-N: C#CC[NH] + [CH2]C(C)C; 84.4
C-C: C#CCNC[CH]C + [CH3]; 88.6
C-H: C#CCN[CH]C(C)C + [H]; 93.3
N-H: C#CC[N]CC(C)C + [H]; 95.6
C-H: C#CCNC[C](C)C + [H]; 96.7
C-H: C#CCNCC([CH2])C + [H]; 101.5
C-C: [C]#C + [CH2]NCC(C)C; 116.2
C-H: [C]#CCNCC(C)C + [H]; 132.4

CC#CC(O)C(O)C=O

C-C: CC#C[CH]O + O=C[CH]O; 57.1
C-C: CC#CC(O)[CH]O + [CH]=O; 81.6
C-H: CC#CC(O)[C](O)C=O + [H]; 81.8
C-O: CC#C[CH]C(O)C=O + [OH]; 83.7
C-H: CC#C[C](O)C(O)C=O + [H]; 83.7
C-O: CC#CC(O)[CH]C=O + [OH]; 90.6
C-H: [CH2]C#CC(O)C(O)C=O + [H]; 91.4
C-H: CC#CC(O)C(O)[C]=O + [H]; 91.9
O-H: CC#CC([O])C(O)C=O + [H]; 108.4
O-H: CC#CC(O)C([O])C=O + [H]; 109.9
C-C: [C]#CC + O=CC(O)[CH]O; 118.1
C-C: [CH3] + [C]#CC(O)C(O)C=O; 126.7

Oc1coc(Br)n1

O-H: [O]c1coc(Br)n1 + [H]; 83.1
C-Br: Oc1co[c]n1 + [Br]; 84.2
C-O: [OH] + Brc1n[c]co1; 118.1
C-H: Oc1[c]oc(Br)n1 + [H]; 123.7